# Conformers of C=CC/C=N/CSC (computed, isolated molecules, atoms numbered as in the SMILES, hydrogens last, ±0.4 kJ/mol)

conformer: shape | energy above the lowest (kJ/mol)
1: C1-C2-C3-C4 -113°; C2-C3-C4-N5 -117°; C4-N5-C6-S7 115°; N5-C6-S7-C8 65° | 0.0
2: C1-C2-C3-C4 17°; C2-C3-C4-N5 -108°; C4-N5-C6-S7 -106°; N5-C6-S7-C8 -64° | 0.7
3: C1-C2-C3-C4 -18°; C2-C3-C4-N5 112°; C4-N5-C6-S7 111°; N5-C6-S7-C8 65° | 0.7
4: C1-C2-C3-C4 -15°; C2-C3-C4-N5 119°; C4-N5-C6-S7 -115°; N5-C6-S7-C8 -66° | 2.0